Computed bond lengths and angles of O/N=C/[C@@H]1ONCC[C@@H]2COCC[C@@H]21 (gas phase, atoms numbered as in the SMILES, hydrogens last)

bond,length (Å)
O1-N2,1.402
N2=C3,1.272
C3-C4,1.495
C4-O5,1.428
O5-N6,1.435
N6-C7,1.458
C7-C8,1.525
C8-C9,1.534
C9-C10,1.525
C10-O11,1.416
O11-C12,1.416
C12-C13,1.521
C13-C14,1.530
C14-C4,1.534
C14-C9,1.544

angle,value (degrees)
O1-N2-C3,110.6
N2-C3-C4,118.5
C3-C4-O5,105.6
C3-C4-C14,112.7
O5-C4-C14,112.8
C4-O5-N6,106.7
O5-N6-C7,108.4
N6-C7-C8,110.9
C7-C8-C9,114.9
C8-C9-C10,109.5
C8-C9-C14,114.1
C10-C9-C14,107.0
C9-C10-O11,111.6
C10-O11-C12,110.7